Calculated positions (Å) and forces (kcal/mol/Å, ±0.2), a distorted molecule. Atoms in the order of the SMILES, hydrogens last

CC(=O)O/C=C\OC[S@@](C)=O

Energy above the relaxed shape: 11.2 kcal/mol

21
positions, forces
C 2.323 -1.241 -1.555 1.3 8.8 -2.2
C 1.618 -1.864 -0.394 32.0 223.6 -52.5
O 1.492 -2.938 -0.186 -28.7 -253.3 47.5
O 1.121 -0.884 0.424 -6.2 20.0 10.4
C 0.397 -1.301 1.522 1.7 1.9 -3.6
C -0.492 -0.528 2.146 -0.5 -1.4 1.5
O -0.911 0.746 1.894 0.3 0.7 -0.8
C -0.368 1.425 0.788 -0.8 0.4 0.3
S -1.012 0.764 -0.795 0.6 0.4 0.1
C -2.557 1.673 -0.751 0.4 0.3 -0.1
O -0.162 1.383 -1.846 -0.4 -0.1 0.1
H 1.655 -0.540 -2.054 0.8 0.3 -0.6
H 2.653 -2.019 -2.234 -0.1 -0.3 0.0
H 3.179 -0.674 -1.193 0.0 0.0 -0.8
H 0.576 -2.308 1.859 -0.4 -0.2 0.9
H -0.993 -0.929 3.012 -0.1 0.1 0.0
H 0.711 1.335 0.715 0.5 -0.3 -0.1
H -0.665 2.468 0.874 0.0 -0.5 0.0
H -3.076 1.424 0.174 -0.2 -0.1 0.2
H -2.333 2.736 -0.807 0.0 0.0 0.0
H -3.147 1.365 -1.609 -0.2 -0.2 -0.2